Conformers (calculated, isolated molecules, atoms numbered as in the SMILES, hydrogens last, ±0.1 kcal/mol)

C#CCc1nnc(OC)o1

| conformer | shape | relative energy (kcal/mol) |
| --- | --- | --- |
| 1 | C2-C3-C4-N5 -121°; N6-C7-O8-C9 0° | 0.00 |
| 2 | C2-C3-C4-N5 -122°; N6-C7-O8-C9 -176° | 3.91 |

C#CN(C#C)C(=O)[C@H]1S[C@@H]1Nc1scc2cccnc12

| conformer | shape | relative energy (kcal/mol) |
| --- | --- | --- |
| 1 | C2-N3-C6-O7 -1°; N3-C6-C8-S9 99°; S9-C10-N11-C12 82°; C10-N11-C12-S13 23° | 0.00 |
| 2 | C2-N3-C6-O7 176°; N3-C6-C8-S9 97°; S9-C10-N11-C12 89°; C10-N11-C12-S13 -31° | 1.68 |
| 3 | C2-N3-C6-O7 174°; N3-C6-C8-S9 104°; S9-C10-N11-C12 -165°; C10-N11-C12-S13 34° | 2.07 |
| 4 | C2-N3-C6-O7 176°; N3-C6-C8-S9 111°; S9-C10-N11-C12 -151°; C10-N11-C12-S13 -37° | 2.27 |
| 5 | C2-N3-C6-O7 -1°; N3-C6-C8-S9 105°; S9-C10-N11-C12 -153°; C10-N11-C12-S13 -29° | 2.27 |

C#CN(C#N)C1CCC1

| conformer | shape | relative energy (kcal/mol) |
| --- | --- | --- |
| 1 | C2-N3-C6-C7 154° | 0.00 |
| 2 | C2-N3-C6-C7 -55° | 0.02 |
| 3 | C2-N3-C6-C7 -157° | 0.84 |
| 4 | C2-N3-C6-C7 -155° | 1.40 |
| 5 | C2-N3-C6-C7 178° | 2.08 |

C#CN(C(=O)C#Cc1nnno1)c1ncc[nH]1

| conformer | shape | relative energy (kcal/mol) |
| --- | --- | --- |
| 1 | C2-N3-C4-O5 180°; C2-N3-C13-N14 0°; hydrogen bond N17-H···O5 2.01 Å | 0.00 |
| 2 | C2-N3-C4-O5 -180°; C2-N3-C13-N14 1°; hydrogen bond N17-H···O5 2.02 Å | 0.20 |
| 3 | C2-N3-C4-O5 5°; C2-N3-C13-N14 -128° | 4.04 |
| 4 | C2-N3-C4-O5 1°; C2-N3-C13-N14 -177° | 4.95 |

C#CN(C(=O)[C@H](C)CO)c1nc(OC(F)(F)F)sc1NO

| conformer | shape | relative energy (kcal/mol) |
| --- | --- | --- |
| 1 | C2-N3-C4-O5 -175°; N3-C4-C6-C7 -153°; C4-C6-C8-O9 -58°; C6-C8-O9-H29 -49°; C2-N3-C10-N11 67°; hydrogen bond O21-H···O9 1.88 Å | 0.00 |
| 2 | C2-N3-C4-O5 -174°; N3-C4-C6-C7 -163°; C4-C6-C8-O9 48°; C6-C8-O9-H29 46°; C2-N3-C10-N11 62°; hydrogen bond O21-H···O9 1.83 Å | 1.38 |
| 3 | C2-N3-C4-O5 -173°; N3-C4-C6-C7 -164°; C4-C6-C8-O9 59°; C6-C8-O9-H29 -173°; C2-N3-C10-N11 43°; hydrogen bond N20-H···O5 2.00 Å | 1.65 |
| 4 | C2-N3-C4-O5 178°; N3-C4-C6-C7 -78°; C4-C6-C8-O9 -58°; C6-C8-O9-H29 74°; C2-N3-C10-N11 -41°; hydrogen bond O9-H···O5 2.29 Å; hydrogen bond N20-H···O5 1.95 Å | 2.37 |

C#CN(C(=O)[C@H]1CCOC1)c1cnc(C(C)=O)nc1

| conformer | shape | relative energy (kcal/mol) |
| --- | --- | --- |
| 1 | C2-N3-C4-O5 176°; N3-C4-C6-C7 173°; C2-N3-C11-C12 145°; N13-C14-C15-C16 -177° | 0.00 |
| 2 | C2-N3-C4-O5 175°; N3-C4-C6-C7 176°; C2-N3-C11-C12 146°; N13-C14-C15-C16 179° | 0.02 |
| 3 | C2-N3-C4-O5 174°; N3-C4-C6-C7 79°; C2-N3-C11-C12 146°; N13-C14-C15-C16 1° | 0.15 |
| 4 | C2-N3-C4-O5 -178°; N3-C4-C6-C7 77°; C2-N3-C11-C12 35°; N13-C14-C15-C16 -176° | 0.32 |
| 5 | C2-N3-C4-O5 -173°; N3-C4-C6-C7 71°; C2-N3-C11-C12 -146°; N13-C14-C15-C16 -1° | 0.36 |